## Computed bond dissociation enthalpies (isolated molecules, 298.15 K, ±0.4 kcal/mol)

### [C-]#[N+]CCCO

bond	radicals formed	bond dissociation enthalpy (kcal/mol)
O-H	[C-]#[N+]CCC[O] + hydrogen atom ([H])	105.7
C-H	[C-]#[N+]C[CH]CO + hydrogen atom ([H])	102.5
C-H	[C-]#[N+]CC[CH]O + hydrogen atom ([H])	95.9
C-O	[C-]#[N+]CC[CH2] + hydroxyl radical ([OH])	95.3
C-H	[C-]#[N+][CH]CCO + hydrogen atom ([H])	94.5
C-C	[C-]#[N+]C[CH2] + [CH2]O	89.2
C-C	[C-]#[N+][CH2] + [CH2]CO	86.2

### [C-]#[N+]CCF

bond	radicals formed	bond dissociation enthalpy (kcal/mol)
C-F	[C-]#[N+]C[CH2] + fluorine atom ([F])	112.2
C-H	[C-]#[N+]C[CH]F + hydrogen atom ([H])	101.0
C-H	[C-]#[N+][CH]CF + hydrogen atom ([H])	94.9
C-C	[C-]#[N+][CH2] + [CH2]F	85.0

### [C-]#[N+]CCN

bond	radicals formed	bond dissociation enthalpy (kcal/mol)
N-H	[C-]#[N+]CC[NH] + hydrogen atom ([H])	100.8
C-H	[C-]#[N+][CH]CN + hydrogen atom ([H])	94.3
C-H	[C-]#[N+]C[CH]N + hydrogen atom ([H])	92.5
C-N	[C-]#[N+]C[CH2] + amino radical ([NH2])	88.0
C-C	[C-]#[N+][CH2] + [CH2]N	78.5